# Computed bonds broken and formed (isolated molecules, 298.15 K, bond dissociation enthalpies in kJ/mol, ±2 kJ/mol)

C#Cc1c[nH]c(C=O)n1 + N -> C#Cc1c[nH]c(C(N)=O)n1 + [H][H]; broken C-H in C#Cc1c[nH]c(C=O)n1 395.6, N-H in N 448.6; formed C-N in C#Cc1c[nH]c(C(N)=O)n1 445.0, H-H in [H][H] 435.4; ΔH 844.2 - 880.4 = -36.2 kJ/mol